**Computed vibrations (gas phase, harmonic)**

CC(C)(C)CC(=O)/C=C/[Si](C)(C)C, C11H22OSi

Harmonic vibrations (cm^-1): 19, 33, 44, 73, 102, 129, 151, 167, 170, 174, 178, 188, 196, 226, 240, 274, 283, 286, 296, 309, 349, 389, 406, 432, 478, 540, 627, 631, 678, 703, 705, 737, 745, 778, 789, 830, 863, 868, 884, 892, 921, 941, 953, 956, 965, 1028, 1055, 1065, 1146, 1215, 1230, 1272, 1281, 1289, 1290, 1297, 1316, 1319, 1356, 1402, 1408, 1433, 1458, 1460, 1461, 1470, 1471, 1478, 1483, 1485, 1489, 1492, 1511, 1514, 1521, 1634, 1716, 3022, 3026, 3027, 3028, 3030, 3032, 3053, 3098, 3100, 3102, 3104, 3105, 3107, 3109, 3110, 3112, 3114, 3115, 3116, 3122, 3127, 3149
Zero-point energy: 798.8 kJ/mol
Entropy at 298.15 K (vibrations below 60 cm^-1 counted as 60): 568.9 J/(mol K)
Rotational constants (GHz): 1.178, 0.311, 0.284

CS/C=C/C=C/CC(C)=O, C8H12OS

Harmonic vibrations (cm^-1): 27, 37, 47, 81, 108, 133, 150, 167, 206, 261, 303, 327, 392, 420, 486, 549, 607, 739, 771, 816, 847, 872, 900, 946, 977, 981, 1000, 1008, 1042, 1095, 1151, 1179, 1230, 1266, 1294, 1310, 1328, 1350, 1360, 1394, 1470, 1478, 1479, 1486, 1492, 1626, 1692, 1776, 3042, 3049, 3050, 3111, 3114, 3134, 3140, 3143, 3153, 3153, 3159, 3166
Zero-point energy: 472.9 kJ/mol
Entropy at 298.15 K (vibrations below 60 cm^-1 counted as 60): 473.0 J/(mol K)
Rotational constants (GHz): 3.909, 0.296, 0.293

CS/C=C/C=C\CC(C)=O, C8H12OS

Harmonic vibrations (cm^-1): 24, 30, 45, 102, 120, 130, 145, 165, 200, 239, 335, 374, 391, 454, 527, 590, 607, 737, 740, 818, 838, 853, 910, 949, 955, 978, 999, 1004, 1036, 1050, 1133, 1180, 1234, 1267, 1283, 1296, 1323, 1361, 1394, 1430, 1471, 1478, 1485, 1489, 1492, 1614, 1681, 1775, 3041, 3051, 3066, 3112, 3125, 3142, 3146, 3150, 3155, 3163, 3169, 3178
Zero-point energy: 473.9 kJ/mol
Entropy at 298.15 K (vibrations below 60 cm^-1 counted as 60): 468.5 J/(mol K)
Rotational constants (GHz): 3.040, 0.376, 0.348

CS/C=C\C=C\CC(C)=O, C8H12OS

Harmonic vibrations (cm^-1): 9, 26, 40, 89, 90, 140, 156, 165, 219, 243, 297, 374, 426, 466, 536, 581, 632, 711, 742, 778, 800, 867, 903, 936, 978, 979, 1000, 1004, 1043, 1088, 1118, 1167, 1229, 1263, 1289, 1322, 1332, 1358, 1392, 1398, 1470, 1479, 1480, 1486, 1492, 1614, 1692, 1776, 3042, 3052, 3052, 3113, 3115, 3140, 3144, 3152, 3154, 3162, 3164, 3181
Zero-point energy: 473.4 kJ/mol
Entropy at 298.15 K (vibrations below 60 cm^-1 counted as 60): 470.6 J/(mol K)
Rotational constants (GHz): 3.083, 0.356, 0.339

O=C(Nc1cc[nH]c1)Nc1cnon1, C7H7N5O2

Harmonic vibrations (cm^-1): 23, 34, 59, 65, 81, 173, 279, 338, 362, 379, 427, 443, 509, 521, 560, 616, 650, 668, 703, 720, 760, 786, 812, 854, 872, 895, 899, 900, 923, 982, 1010, 1022, 1076, 1092, 1095, 1161, 1207, 1270, 1292, 1332, 1413, 1446, 1450, 1476, 1496, 1535, 1540, 1619, 1656, 1777, 3258, 3276, 3281, 3312, 3612, 3640, 3689
Zero-point energy: 402.7 kJ/mol
Entropy at 298.15 K (vibrations below 60 cm^-1 counted as 60): 459.8 J/(mol K)
Rotational constants (GHz): 1.545, 0.367, 0.317